Computed reaction thermochemistry (isolated molecules, 298.15 K, ±3 kJ/mol)

reaction	ΔH (kJ/mol)	ΔG (kJ/mol)
COCOP(=O)(O)OC + water (O) → methanol (CO) + COCOP(=O)(O)O	14	13
COCOP(=O)(O)OC + chlorine (ClCl) → COC(Cl)OP(=O)(O)OC + hydrogen chloride (Cl)	-124	-121
COP(=O)(O)OC + chlorine (ClCl) → COP(=O)(O)OCCl + hydrogen chloride (Cl)	-121	-118
COP(=O)(O)OC + water (O) → methanol (CO) + methyl phosphate (COP(=O)(O)O)	13	9
COP(=O)(O)OCC=O + chlorine (ClCl) → O=CCOP(=O)(O)OCCl + hydrogen chloride (Cl)	-111	-108
COP(=O)(O)OCC=O + methylamine (CN) → CN=CCOP(=O)(O)OC + water (O)	-34	-27
COP(=O)(O)OCCF + water (O) → methyl phosphate (COP(=O)(O)O) + OCCF	7	-1
COP(=O)(O)OCCF + water (O) → methanol (CO) + O=P(O)(O)OCCF	11	9
COP(=O)(O)OCCN + methane (C) → CCOP(=O)(O)OC + methylamine (CN)	38	23
COP(=O)(O)OCCN + water (O) → methyl phosphate (COP(=O)(O)O) + ethanolamine (NCCO)	25	14
COP(=O)(O)OCN + chlorine (ClCl) → NCOP(=O)(O)OCCl + hydrogen chloride (Cl)	-120	-116
COP(=O)(O)OCN + water (O) → methanol (CO) + NCOP(=O)(O)O	13	13
COP(=O)(O)OCO + water (O) → methanol (CO) + O=P(O)(O)OCO	14	9
COP(=O)(O)OCO → COP(=O)(O)OC=O + hydrogen ([H][H])	51	13
COP(=O)(O)OCSC + chlorine (ClCl) → COP(=O)(O)OC(Cl)SC + hydrogen chloride (Cl)	-113	-110
COP(=O)(O)OCSC + water (O) → methyl phosphate (COP(=O)(O)O) + CSCO	7	-1
trimethyl phosphate (COP(=O)(OC)OC) + chlorine (ClCl) → COP(=O)(OC)OCCl + hydrogen chloride (Cl)	-121	-119
trimethyl phosphate (COP(=O)(OC)OC) + water (O) → methanol (CO) + COP(=O)(O)OC	12	7
COP(=O)(OC)OCN + chlorine (ClCl) → COP(=O)(OCN)OCCl + hydrogen chloride (Cl)	-117	-116
COP(=O)(OC)OCN + water (O) → COP(=O)(O)OC + NCO	17	9
CCCOP(OC)OC + methane (C) → propane (CCC) + trimethyl phosphite (COP(OC)OC)	26	17
CCCOP(OC)OC + chlorine (ClCl) → COP(OC)OCCCCl + hydrogen chloride (Cl)	-122	-118
COP(OC)OCBr + chlorine (ClCl) → COP(OCCl)OCBr + hydrogen chloride (Cl)	-122	-118
COP(OC)OCBr + hydrogen chloride (Cl) → COP(OC)OCCl + hydrogen bromide (Br)	6	6